Proton affinities, computed (gas phase, 298.15 K, machine-learned potential, ±0.5 kcal/mol)

CC(C)(CS)C1CC1

| ion formed | atom | proton affinity (kcal/mol) |
| --- | --- | --- |
| CC(C)(C[SH2+])C1CC1 | S | 196.9 |

Cc1c[nH]c2cc(C#N)ccc12

| ion formed | atom | proton affinity (kcal/mol) |
| --- | --- | --- |
| Cc1c[nH]c2cc(C#[NH+])ccc12 | N | 203.5 |

CC(C)c1ccc(N(C)C)s1

| ion formed | atom | proton affinity (kcal/mol) |
| --- | --- | --- |
| CC(C)c1ccc([NH+](C)C)s1 | N | 223.1 |

Fc1cncc(C(F)(F)F)c1

| ion formed | atom | proton affinity (kcal/mol) |
| --- | --- | --- |
| Fc1c[nH+]cc(C(F)(F)F)c1 | N | 207.0 |

CC(O)C1CO1

| ion formed | atom | proton affinity (kcal/mol) |
| --- | --- | --- |
| CC(O)C1C[OH+]1 | O | 197.1 |